Conformers, calculated (isolated molecules, atoms numbered as in the SMILES, hydrogens last, from a machine-learned potential, ±0.1 kcal/mol)

C[C@@H](c1ccccc1CO)n1cnnn1:

{"conformer": "1", "shape": "C1-C2-C3-C4 58°; C7-C8-C9-O10 115°; C8-C9-O10-H26 -58°; C1-C2-N11-C12 139°", "relative_energy_kcal_per_mol": 0.00}
{"conformer": "2", "shape": "C1-C2-C3-C4 62°; C7-C8-C9-O10 115°; C8-C9-O10-H26 -173°; C1-C2-N11-C12 157°", "relative_energy_kcal_per_mol": 1.02}
{"conformer": "3", "shape": "C1-C2-C3-C4 6°; C7-C8-C9-O10 88°; C8-C9-O10-H26 150°; C1-C2-N11-C12 -77°", "relative_energy_kcal_per_mol": 1.78}
{"conformer": "4", "shape": "C1-C2-C3-C4 -1°; C7-C8-C9-O10 -128°; C8-C9-O10-H26 173°; C1-C2-N11-C12 102°", "relative_energy_kcal_per_mol": 2.32}
{"conformer": "5", "shape": "C1-C2-C3-C4 -103°; C7-C8-C9-O10 -91°; C8-C9-O10-H26 -155°; C1-C2-N11-C12 168°", "relative_energy_kcal_per_mol": 2.56}

C=C[C@@H](CF)OC/C=C/C(F)F:

{"conformer": "1", "shape": "C1-C2-C3-C4 119°; C2-C3-C4-F5 -173°; C2-C3-O6-C7 77°; C3-O6-C7-C8 82°; O6-C7-C8-C9 6°", "relative_energy_kcal_per_mol": 0.00}
{"conformer": "2", "shape": "C1-C2-C3-C4 118°; C2-C3-C4-F5 -172°; C2-C3-O6-C7 73°; C3-O6-C7-C8 -178°; O6-C7-C8-C9 -1°", "relative_energy_kcal_per_mol": 0.43}
{"conformer": "3", "shape": "C1-C2-C3-C4 110°; C2-C3-C4-F5 -178°; C2-C3-O6-C7 146°; C3-O6-C7-C8 -80°; O6-C7-C8-C9 -4°", "relative_energy_kcal_per_mol": 0.62}
{"conformer": "4", "shape": "C1-C2-C3-C4 119°; C2-C3-C4-F5 -172°; C2-C3-O6-C7 75°; C3-O6-C7-C8 176°; O6-C7-C8-C9 133°", "relative_energy_kcal_per_mol": 0.91}
{"conformer": "5", "shape": "C1-C2-C3-C4 121°; C2-C3-C4-F5 -63°; C2-C3-O6-C7 70°; C3-O6-C7-C8 176°; O6-C7-C8-C9 131°", "relative_energy_kcal_per_mol": 1.21}